Enthalpies of homolysis, calculated (isolated molecules, 298.15 K, some bonds left out, ±0.5 kcal/mol):

NC(=O)c1ncnc2snnc12

bond	radicals formed	enthalpy of homolysis (kcal/mol)
C-N	[NH2] (amino radical) + O=[C]c1ncnc2snnc12	98.6
C-C	N[C]=O + [c]1ncnc2snnc12	93.3
N-H	[NH]C(=O)c1ncnc2snnc12 + [H] (hydrogen atom)	116.4
C-H	NC(=O)c1n[c]nc2snnc12 + [H] (hydrogen atom)	110.4

C#Cc1cccc(NCCl)c1

bond	radicals formed	enthalpy of homolysis (kcal/mol)
C-C	[C]#C + ClCNc1c[c]ccc1	139.6
C-N	C#Cc1c[c]ccc1 + [NH]CCl	102.9
C-N	C#Cc1cccc([NH])c1 + [CH2]Cl	75.2
C-Cl	C#Cc1cccc(N[CH2])c1 + [Cl] (chlorine atom)	78.5
C-H	[C]#Cc1cccc(NCCl)c1 + [H] (hydrogen atom)	130.7
C-H	C#Cc1[c]ccc(NCCl)c1 + [H] (hydrogen atom)	115.0
C-H	C#Cc1c[c]cc(NCCl)c1 + [H] (hydrogen atom)	112.9
C-H	C#Cc1cc[c]c(NCCl)c1 + [H] (hydrogen atom)	113.1
N-H	C#Cc1cccc([N]CCl)c1 + [H] (hydrogen atom)	92.7
C-H	C#Cc1cccc(N[CH]Cl)c1 + [H] (hydrogen atom)	94.9
C-H	C#Cc1[c]c(NCCl)ccc1 + [H] (hydrogen atom)	114.1

N#Cc1cccc(C(=O)OCCl)c1

bond	radicals formed	enthalpy of homolysis (kcal/mol)
C-C	[C]#N + O=C(OCCl)c1c[c]ccc1	132.5
C-C	N#Cc1c[c]ccc1 + O=[C]OCCl	107.7
C-O	N#Cc1cccc([C]=O)c1 + [O]CCl	97.1
C-O	N#Cc1cccc(C([O])=O)c1 + [CH2]Cl	86.9
C-Cl	[CH2]OC(=O)c1cccc(C#N)c1 + [Cl] (chlorine atom)	81.8
C-H	N#Cc1[c]ccc(C(=O)OCCl)c1 + [H] (hydrogen atom)	114.8
C-H	N#Cc1c[c]cc(C(=O)OCCl)c1 + [H] (hydrogen atom)	113.7
C-H	N#Cc1cc[c]c(C(=O)OCCl)c1 + [H] (hydrogen atom)	114.3
C-H	N#Cc1cccc(C(=O)O[CH]Cl)c1 + [H] (hydrogen atom)	98.3
C-H	N#Cc1[c]c(C(=O)OCCl)ccc1 + [H] (hydrogen atom)	116.9

Brc1ccccn1 (2-bromopyridine)

bond	radicals formed	enthalpy of homolysis (kcal/mol)
C-Br	[Br] (bromine atom) + [c]1ccccn1	77.5
C-H	Brc1[c]cccn1 + [H] (hydrogen atom)	114.3
C-H	Brc1c[c]ccn1 + [H] (hydrogen atom)	112.4
C-H	Brc1cc[c]cn1 + [H] (hydrogen atom)	114.1
C-H	Brc1ccc[c]n1 + [H] (hydrogen atom)	108.4

CSN(N)C(=O)O

bond	radicals formed	enthalpy of homolysis (kcal/mol)
C-S	[CH3] (methyl radical) + NN([S])C(=O)O	61.5
N-S	C[S] + N[N]C(=O)O	44.6
N-N	CS[N]C(=O)O + [NH2] (amino radical)	53.2
C-N	CS[N]N + O=[C]O	73.3
C-O	CSN(N)[C]=O + [OH] (hydroxyl radical)	108.2
C-H	[CH2]SN(N)C(=O)O + [H] (hydrogen atom)	95.1
N-H	CSN([NH])C(=O)O + [H] (hydrogen atom)	83.4